Computed bond dissociation enthalpy by substituent (isolated molecules, 298.15 K, ±0.6 kcal/mol)

| substituent | molecule | product | bond dissociation enthalpy (kcal/mol) |
| --- | --- | --- | --- |
| nitro | O=[N+]([O-])CCc1cccc(CO)c1 | O=[N+]([O-])C[CH]c1cccc(CO)c1 + [H] | 89.4 |
| acetamido | CC(=O)NCCc1cccc(CO)c1 | CC(=O)NC[CH]c1cccc(CO)c1 + [H] | 89.4 |
| ethynyl | C#CCCc1cccc(CO)c1 | C#CC[CH]c1cccc(CO)c1 + [H] | 88.9 |
| dimethylamino | CN(C)CCc1cccc(CO)c1 | CN(C)C[CH]c1cccc(CO)c1 + [H] | 87.7 |
| methylthio | CSCCc1cccc(CO)c1 | CSC[CH]c1cccc(CO)c1 + [H] | 87.0 |
| phenyl | OCc1cccc(CCc2ccccc2)c1 | OCc1cccc([CH]Cc2ccccc2)c1 + [H] | 90.5 |
| ethyl | CCCCc1cccc(CO)c1 | CCC[CH]c1cccc(CO)c1 + [H] | 88.0 |
| hydroxymethyl | OCCCc1cccc(CO)c1 | OCC[CH]c1cccc(CO)c1 + [H] | 88.3 |
| isopropyl | CC(C)CCc1cccc(CO)c1 | CC(C)C[CH]c1cccc(CO)c1 + [H] | 88.1 |
| amino | NCCc1cccc(CO)c1 | NC[CH]c1cccc(CO)c1 + [H] | 89.3 |
| methyl | CCCc1cccc(CO)c1 | CC[CH]c1cccc(CO)c1 + [H] | 87.9 |
| cyano | N#CCCc1cccc(CO)c1 | N#CC[CH]c1cccc(CO)c1 + [H] | 89.5 |
| hydroxy | OCCc1cccc(CO)c1 | OC[CH]c1cccc(CO)c1 + [H] | 89.8 |
| cyclopropyl | OCc1cccc(CCC2CC2)c1 | OCc1cccc([CH]CC2CC2)c1 + [H] | 89.4 |
| methylsulfonyl | CS(=O)(=O)CCc1cccc(CO)c1 | CS(=O)(=O)C[CH]c1cccc(CO)c1 + [H] | 87.6 |
| acetoxy | CC(=O)OCCc1cccc(CO)c1 | CC(=O)OC[CH]c1cccc(CO)c1 + [H] | 89.3 |
| fluoro | OCc1cccc(CCF)c1 | OCc1cccc([CH]CF)c1 + [H] | 89.5 |
| vinyl | C=CCCc1cccc(CO)c1 | C=CC[CH]c1cccc(CO)c1 + [H] | 88.2 |
| acetyl | CC(=O)CCc1cccc(CO)c1 | CC(=O)C[CH]c1cccc(CO)c1 + [H] | 88.4 |
| tert-butyl | CC(C)(C)CCc1cccc(CO)c1 | CC(C)(C)C[CH]c1cccc(CO)c1 + [H] | 87.8 |
| methoxy | COCCc1cccc(CO)c1 | COC[CH]c1cccc(CO)c1 + [H] | 90.0 |
| carboxy | O=C(O)CCc1cccc(CO)c1 | O=C(O)C[CH]c1cccc(CO)c1 + [H] | 88.4 |
| H | CCc1cccc(CO)c1 | C[CH]c1cccc(CO)c1 + [H] | 87.3 |
| methoxycarbonyl | COC(=O)CCc1cccc(CO)c1 | COC(=O)C[CH]c1cccc(CO)c1 + [H] | 89.6 |
| benzyl | OCc1cccc(CCCc2ccccc2)c1 | OCc1cccc([CH]CCc2ccccc2)c1 + [H] | 86.6 |
| trifluoromethyl | OCc1cccc(CCC(F)(F)F)c1 | OCc1cccc([CH]CC(F)(F)F)c1 + [H] | 88.5 |
| aminomethyl | NCCCc1cccc(CO)c1 | NCC[CH]c1cccc(CO)c1 + [H] | 87.6 |
| mercapto | OCc1cccc(CCS)c1 | OCc1cccc([CH]CS)c1 + [H] | 87.9 |
| chloro | OCc1cccc(CCCl)c1 | OCc1cccc([CH]CCl)c1 + [H] | 88.5 |
| bromo | OCc1cccc(CCBr)c1 | OCc1cccc([CH]CBr)c1 + [H] | 86.6 |
| formyl | O=CCCc1cccc(CO)c1 | O=CC[CH]c1cccc(CO)c1 + [H] | 88.4 |

| substituent | molecule | product | bond dissociation enthalpy (kcal/mol) |
| --- | --- | --- | --- |
| 4-pyridyl | N#Cc1ccc(COCc2ccncc2)cc1 | N#Cc1ccc(C[O])cc1 + [CH2]c1ccncc1 | 74.2 |
| H | COCc1ccc(C#N)cc1 | [CH3] + N#Cc1ccc(C[O])cc1 | 84.0 |
| chloromethyl | N#Cc1ccc(COCCCl)cc1 | N#Cc1ccc(C[O])cc1 + [CH2]CCl | 85.3 |
| oxiranyl | N#Cc1ccc(COCC2CO2)cc1 | N#Cc1ccc(C[O])cc1 + [CH2]C1CO1 | 84.0 |
| methoxycarbonyl | COC(=O)COCc1ccc(C#N)cc1 | [CH2]C(=O)OC + N#Cc1ccc(C[O])cc1 | 79.9 |
| methylsulfonyl | CS(=O)(=O)COCc1ccc(C#N)cc1 | [CH2]S(C)(=O)=O + N#Cc1ccc(C[O])cc1 | 87.4 |
| dimethylamino | CN(C)COCc1ccc(C#N)cc1 | [CH2]N(C)C + N#Cc1ccc(C[O])cc1 | 82.0 |
| tert-butyl | CC(C)(C)COCc1ccc(C#N)cc1 | [CH2]C(C)(C)C + N#Cc1ccc(C[O])cc1 | 87.8 |

| substituent | molecule | product | bond dissociation enthalpy (kcal/mol) |
| --- | --- | --- | --- |
| chloro | O=S(=O)(CBr)NCCl | O=S(=O)([CH]Br)NCCl + [H] | 99.0 |
| ethynyl | C#CCNS(=O)(=O)CBr | C#CCNS(=O)(=O)[CH]Br + [H] | 99.1 |
| dimethylamino | CN(C)CNS(=O)(=O)CBr | CN(C)CNS(=O)(=O)[CH]Br + [H] | 98.8 |
| formyl | O=CCNS(=O)(=O)CBr | O=CCNS(=O)(=O)[CH]Br + [H] | 98.8 |
| methylsulfonyl | CS(=O)(=O)CNS(=O)(=O)CBr | CS(=O)(=O)CNS(=O)(=O)[CH]Br + [H] | 99.1 |
| isopropyl | CC(C)CNS(=O)(=O)CBr | CC(C)CNS(=O)(=O)[CH]Br + [H] | 98.9 |
| H | CNS(=O)(=O)CBr | CNS(=O)(=O)[CH]Br + [H] | 98.7 |
| ethyl | CCCNS(=O)(=O)CBr | CCCNS(=O)(=O)[CH]Br + [H] | 98.9 |
| methyl | CCNS(=O)(=O)CBr | CCNS(=O)(=O)[CH]Br + [H] | 98.9 |
| acetyl | CC(=O)CNS(=O)(=O)CBr | CC(=O)CNS(=O)(=O)[CH]Br + [H] | 98.5 |
| carbamoyl | NC(=O)CNS(=O)(=O)CBr | NC(=O)CNS(=O)(=O)[CH]Br + [H] | 98.3 |
| hydroxymethyl | O=S(=O)(CBr)NCCO | O=S(=O)([CH]Br)NCCO + [H] | 98.7 |
| phenyl | O=S(=O)(CBr)NCc1ccccc1 | O=S(=O)([CH]Br)NCc1ccccc1 + [H] | 99.9 |
| nitro | O=[N+]([O-])CNS(=O)(=O)CBr | O=[N+]([O-])CNS(=O)(=O)[CH]Br + [H] | 98.7 |
| mercapto | O=S(=O)(CBr)NCS | O=S(=O)([CH]Br)NCS + [H] | 99.2 |
| methylthio | CSCNS(=O)(=O)CBr | CSCNS(=O)(=O)[CH]Br + [H] | 99.0 |
| fluoro | O=S(=O)(CBr)NCF | O=S(=O)([CH]Br)NCF + [H] | 99.4 |
| amino | NCNS(=O)(=O)CBr | NCNS(=O)(=O)[CH]Br + [H] | 98.8 |
| cyano | N#CCNS(=O)(=O)CBr | N#CCNS(=O)(=O)[CH]Br + [H] | 98.8 |
| tert-butyl | CC(C)(C)CNS(=O)(=O)CBr | CC(C)(C)CNS(=O)(=O)[CH]Br + [H] | 98.8 |
| acetoxy | CC(=O)OCNS(=O)(=O)CBr | CC(=O)OCNS(=O)(=O)[CH]Br + [H] | 99.2 |
| cyclopropyl | O=S(=O)(CBr)NCC1CC1 | O=S(=O)([CH]Br)NCC1CC1 + [H] | 98.9 |
| carboxy | O=C(O)CNS(=O)(=O)CBr | O=C(O)CNS(=O)(=O)[CH]Br + [H] | 99.5 |
| methoxy | COCNS(=O)(=O)CBr | COCNS(=O)(=O)[CH]Br + [H] | 99.6 |
| aminomethyl | NCCNS(=O)(=O)CBr | NCCNS(=O)(=O)[CH]Br + [H] | 98.7 |
| methoxycarbonyl | COC(=O)CNS(=O)(=O)CBr | COC(=O)CNS(=O)(=O)[CH]Br + [H] | 98.9 |
| trifluoromethyl | O=S(=O)(CBr)NCC(F)(F)F | O=S(=O)([CH]Br)NCC(F)(F)F + [H] | 98.9 |
| bromo | O=S(=O)(CBr)NCBr | O=S(=O)([CH]Br)NCBr + [H] | 98.9 |
| hydroxy | O=S(=O)(CBr)NCO | O=S(=O)([CH]Br)NCO + [H] | 98.5 |
| benzyl | O=S(=O)(CBr)NCCc1ccccc1 | O=S(=O)([CH]Br)NCCc1ccccc1 + [H] | 98.6 |
| vinyl | C=CCNS(=O)(=O)CBr | C=CCNS(=O)(=O)[CH]Br + [H] | 98.8 |
| acetamido | CC(=O)NCNS(=O)(=O)CBr | CC(=O)NCNS(=O)(=O)[CH]Br + [H] | 99.3 |